Conformers, calculated (isolated molecules, atoms numbered as in the SMILES, hydrogens last, ±0.1 kcal/mol):

**CS(=O)(=O)CNC(=O)NCC(=O)O**

| conformer | shape | relative energy (kcal/mol) |
| --- | --- | --- |
| 1 | C1-S2-C5-N6 -71°; S2-C5-N6-C7 92°; C5-N6-C7-O8 10°; N6-C7-N9-C10 -171°; C7-N9-C10-C11 160° | 0.00 |
| 2 | C1-S2-C5-N6 -71°; S2-C5-N6-C7 93°; C5-N6-C7-O8 9°; N6-C7-N9-C10 -166°; C7-N9-C10-C11 84° | 0.33 |
| 3 | C1-S2-C5-N6 -51°; S2-C5-N6-C7 -93°; C5-N6-C7-O8 -154°; N6-C7-N9-C10 170°; C7-N9-C10-C11 -70°; hydrogen bond N9-H···O3 1.96 Å | 1.71 |
| 4 | C1-S2-C5-N6 53°; S2-C5-N6-C7 101°; C5-N6-C7-O8 137°; N6-C7-N9-C10 160°; C7-N9-C10-C11 -77°; hydrogen bond N9-H···O4 1.95 Å | 2.09 |
| 5 | C1-S2-C5-N6 -177°; S2-C5-N6-C7 -92°; C5-N6-C7-O8 -159°; N6-C7-N9-C10 -174°; C7-N9-C10-C11 -76°; hydrogen bond N9-H···O4 1.99 Å; hydrogen bond O13-H···O8 1.75 Å | 3.85 |

**CS(=O)(=O)CNC(=O)NCCl**

| conformer | shape | relative energy (kcal/mol) |
| --- | --- | --- |
| 1 | C1-S2-C5-N6 69°; S2-C5-N6-C7 -92°; C5-N6-C7-O8 -13°; N6-C7-N9-C10 -164°; C7-N9-C10-Cl11 79° | 0.00 |
| 2 | C1-S2-C5-N6 73°; S2-C5-N6-C7 -94°; C5-N6-C7-O8 -9°; N6-C7-N9-C10 165°; C7-N9-C10-Cl11 -83° | 0.31 |
| 3 | C1-S2-C5-N6 72°; S2-C5-N6-C7 -95°; C5-N6-C7-O8 -3°; N6-C7-N9-C10 -1°; C7-N9-C10-Cl11 -73° | 0.98 |
| 4 | C1-S2-C5-N6 67°; S2-C5-N6-C7 -100°; C5-N6-C7-O8 -2°; N6-C7-N9-C10 3°; C7-N9-C10-Cl11 70° | 1.72 |
| 5 | C1-S2-C5-N6 -53°; S2-C5-N6-C7 -95°; C5-N6-C7-O8 -151°; N6-C7-N9-C10 173°; C7-N9-C10-Cl11 -80°; hydrogen bond N9-H···O4 1.95 Å | 1.77 |

**CS(=O)(=O)CNC(=O)NCN**

| conformer | shape | relative energy (kcal/mol) |
| --- | --- | --- |
| 1 | C1-S2-C5-N6 -69°; S2-C5-N6-C7 92°; C5-N6-C7-O8 7°; N6-C7-N9-C10 -22°; C7-N9-C10-N11 71°; hydrogen bond N6-H···N11 2.06 Å | 0.00 |
| 2 | C1-S2-C5-N6 -85°; S2-C5-N6-C7 83°; C5-N6-C7-O8 19°; N6-C7-N9-C10 26°; C7-N9-C10-N11 65°; hydrogen bond N11-H···O3 2.28 Å | 1.30 |
| 3 | C1-S2-C5-N6 74°; S2-C5-N6-C7 -92°; C5-N6-C7-O8 -9°; N6-C7-N9-C10 171°; C7-N9-C10-N11 168° | 2.23 |

**CS(=O)(=O)CNC(=O)NCO**

| conformer | shape | relative energy (kcal/mol) |
| --- | --- | --- |
| 1 | C1-S2-C5-N6 71°; S2-C5-N6-C7 -94°; C5-N6-C7-O8 -8°; N6-C7-N9-C10 172°; C7-N9-C10-O11 -65° | 0.00 |
| 2 | C1-S2-C5-N6 -55°; S2-C5-N6-C7 -95°; C5-N6-C7-O8 -153°; N6-C7-N9-C10 176°; C7-N9-C10-O11 -62°; hydrogen bond N9-H···O4 2.00 Å; hydrogen bond O11-H···O8 2.24 Å | 1.31 |
| 3 | C1-S2-C5-N6 -54°; S2-C5-N6-C7 -95°; C5-N6-C7-O8 -150°; N6-C7-N9-C10 177°; C7-N9-C10-O11 67°; hydrogen bond N9-H···O3 1.99 Å; hydrogen bond O11-H···O8 2.25 Å | 2.75 |
| 4 | C1-S2-C5-N6 -177°; S2-C5-N6-C7 -100°; C5-N6-C7-O8 -14°; N6-C7-N9-C10 171°; C7-N9-C10-O11 -64° | 3.62 |